Conformers (calculated, isolated molecules, atoms numbered as in the SMILES, hydrogens last, ±0.4 kJ/mol):

C=C(C)C[P@H]c1ccc(C)cc1

conformer: shape | ΔE (kJ/mol)
- 1: C1-C2-C4-P5 99°; C2-C4-P5-C6 -79°; C4-P5-C6-C7 97° | 0.0
- 2: C1-C2-C4-P5 85°; C2-C4-P5-C6 43°; C4-P5-C6-C7 91° | 1.0
- 3: C1-C2-C4-P5 85°; C2-C4-P5-C6 45°; C4-P5-C6-C7 -87° | 1.1
- 4: C1-C2-C4-P5 -105°; C2-C4-P5-C6 175°; C4-P5-C6-C7 -76° | 2.6
- 5: C1-C2-C4-P5 -75°; C2-C4-P5-C6 -64°; C4-P5-C6-C7 -74° | 3.6

C=CO[C@H](C#CC)/C=C\c1ccc([N+](=O)[O-])cc1

- 1: C1-C2-O3-C4 3°; C2-O3-C4-C5 -73°; O3-C4-C8-C9 -139°; C8-C9-C10-C11 144°; C12-C13-N14-O15 180° | 0.0
- 2: C1-C2-O3-C4 1°; C2-O3-C4-C5 -73°; O3-C4-C8-C9 -97°; C8-C9-C10-C11 -142°; C12-C13-N14-O15 -1° | 0.7
- 3: C1-C2-O3-C4 -1°; C2-O3-C4-C5 -162°; O3-C4-C8-C9 -137°; C8-C9-C10-C11 141°; C12-C13-N14-O15 179° | 1.5
- 4: C1-C2-O3-C4 0°; C2-O3-C4-C5 -162°; O3-C4-C8-C9 -136°; C8-C9-C10-C11 140°; C12-C13-N14-O15 -1° | 1.6
- 5: C1-C2-O3-C4 -179°; C2-O3-C4-C5 -66°; O3-C4-C8-C9 -140°; C8-C9-C10-C11 -37°; C12-C13-N14-O15 -180° | 6.6

CC1(C)CCS[C@H]([N+](=O)[O-])[C@@]1(F)B(O)O

- 1: S6-C7-N8-O9 -160°; C7-C11-B13-O14 -131°; C11-B13-O14-H27 11°; C11-B13-O15-H28 180°; C1 on C2 axial; C3 on C2 equatorial; N8 on C7 equatorial; F12 on C11 axial; B13 on C11 equatorial | 0.0
- 2: S6-C7-N8-O9 -10°; C7-C11-B13-O14 59°; C11-B13-O14-H27 -179°; C11-B13-O15-H28 9° | 8.4
- 3: S6-C7-N8-O9 21°; C7-C11-B13-O14 -135°; C11-B13-O14-H27 180°; C11-B13-O15-H28 -178°; C1 on C2 equatorial; C3 on C2 axial; N8 on C7 equatorial; F12 on C11 axial; B13 on C11 equatorial | 23.7

CC(=O)N/C=C/c1cccc(S(C)(=O)=O)c1

- 1: C1-C2-N4-C5 -178°; C2-N4-C5-C6 178°; C5-C6-C7-C8 -12°; C10-C11-S12-C13 88° | 0.0
- 2: C1-C2-N4-C5 178°; C2-N4-C5-C6 -179°; C5-C6-C7-C8 3°; C10-C11-S12-C13 87° | 0.0
- 3: C1-C2-N4-C5 -178°; C2-N4-C5-C6 179°; C5-C6-C7-C8 2°; C10-C11-S12-C13 -88° | 0.1
- 4: C1-C2-N4-C5 178°; C2-N4-C5-C6 -177°; C5-C6-C7-C8 -163°; C10-C11-S12-C13 95° | 1.7
- 5: C1-C2-N4-C5 -1°; C2-N4-C5-C6 -177°; C5-C6-C7-C8 -161°; C10-C11-S12-C13 -84° | 5.7

CC(=O)N/C=C\c1cccc(S(C)(=O)=O)c1

- 1: C1-C2-N4-C5 -175°; C2-N4-C5-C6 -180°; C5-C6-C7-C8 -146°; C10-C11-S12-C13 -94° | 0.0
- 2: C1-C2-N4-C5 -176°; C2-N4-C5-C6 180°; C5-C6-C7-C8 -145°; C10-C11-S12-C13 -92° | 0.1
- 3: C1-C2-N4-C5 -177°; C2-N4-C5-C6 -179°; C5-C6-C7-C8 -145°; C10-C11-S12-C13 -91° | 0.3
- 4: C1-C2-N4-C5 175°; C2-N4-C5-C6 180°; C5-C6-C7-C8 -41°; C10-C11-S12-C13 -89° | 6.7
- 5: C1-C2-N4-C5 177°; C2-N4-C5-C6 -180°; C5-C6-C7-C8 -86°; C10-C11-S12-C13 -93° | 11.4

C=C[C@H](C#CC)C[C@@H](C=C)Oc1ccccc1

- 1: C1-C2-C3-C4 2°; C2-C3-C7-C8 -172°; C3-C7-C8-C9 73°; C7-C8-C9-C10 -108°; C7-C8-O11-C12 79° | 0.0
- 2: C1-C2-C3-C4 -1°; C2-C3-C7-C8 62°; C3-C7-C8-C9 161°; C7-C8-C9-C10 116°; C7-C8-O11-C12 149° | 1.5
- 3: C1-C2-C3-C4 3°; C2-C3-C7-C8 -175°; C3-C7-C8-C9 72°; C7-C8-C9-C10 120°; C7-C8-O11-C12 79° | 3.5
- 4: C1-C2-C3-C4 -128°; C2-C3-C7-C8 -60°; C3-C7-C8-C9 -178°; C7-C8-C9-C10 -14°; C7-C8-O11-C12 152° | 5.9
- 5: C1-C2-C3-C4 -124°; C2-C3-C7-C8 75°; C3-C7-C8-C9 174°; C7-C8-C9-C10 -107°; C7-C8-O11-C12 162° | 7.3